# Computed enthalpies of homolysis (gas phase, 298.15 K, machine-learned potential, ±0.03 eV)

## O=C1CCC(CO)CC1c1ccccc1

| bond | radicals formed | enthalpy of homolysis (eV) |
| --- | --- | --- |
| C-H | O=C1CCC(CO)CC1c1cc[c]cc1 + [H] (hydrogen atom) | 4.892 |
| C-H | O=C1CCC(CO)CC1c1c[c]ccc1 + [H] (hydrogen atom) | 4.880 |
| C-H | O=C1CCC(CO)CC1c1[c]cccc1 + [H] (hydrogen atom) | 4.855 |
| O-H | [O]CC1CCC(=O)C(c2ccccc2)C1 + [H] (hydrogen atom) | 4.547 |
| C-H | O=C1CCC(CO)[CH]C1c1ccccc1 + [H] (hydrogen atom) | 4.306 |
| C-H | O=C1C[CH]C(CO)CC1c1ccccc1 + [H] (hydrogen atom) | 4.303 |
| C-H | O=C1CC[C](CO)CC1c1ccccc1 + [H] (hydrogen atom) | 4.255 |
| C-H | O=C1CCC([CH]O)CC1c1ccccc1 + [H] (hydrogen atom) | 4.134 |
| C-O | [CH2]C1CCC(=O)C(c2ccccc2)C1 + [OH] (hydroxyl radical) | 4.093 |
| C-C | O=C1[CH]CC(CO)CC1 + [c]1ccccc1 (phenyl radical) | 4.029 |
| C-H | O=C1[CH]CC(CO)CC1c1ccccc1 + [H] (hydrogen atom) | 3.984 |
| C-C | O=C1CC[CH]CC1c1ccccc1 + [CH2]O | 3.734 |
| C-H | O=C1CCC(CO)C[C]1c1ccccc1 + [H] (hydrogen atom) | 3.675 |

## O=C1CCC(Cc2ccccc2)CC1

| bond | radicals formed | enthalpy of homolysis (eV) |
| --- | --- | --- |
| C-H | O=C1CCC(Cc2cc[c]cc2)CC1 + [H] (hydrogen atom) | 4.899 |
| C-H | O=C1CCC(Cc2c[c]ccc2)CC1 + [H] (hydrogen atom) | 4.879 |
| C-H | O=C1CCC(Cc2[c]cccc2)CC1 + [H] (hydrogen atom) | 4.872 |
| C-C | [CH2]C1CCC(=O)CC1 + [c]1ccccc1 (phenyl radical) | 4.488 |
| C-H | O=C1C[CH]C(Cc2ccccc2)CC1 + [H] (hydrogen atom) | 4.294 |
| C-H | O=C1CC[C](Cc2ccccc2)CC1 + [H] (hydrogen atom) | 4.247 |
| C-H | O=C1[CH]CC(Cc2ccccc2)CC1 + [H] (hydrogen atom) | 3.961 |
| C-H | O=C1CCC([CH]c2ccccc2)CC1 + [H] (hydrogen atom) | 3.844 |
| C-C | O=C1CC[CH]CC1 + [CH2]c1ccccc1 (benzyl radical) | 3.368 |

## O=C1CCC(Cc2ccccc2)CC1Br

| bond | radicals formed | enthalpy of homolysis (eV) |
| --- | --- | --- |
| C-H | O=C1CCC(Cc2cc[c]cc2)CC1Br + [H] (hydrogen atom) | 4.901 |
| C-H | O=C1CCC(Cc2c[c]ccc2)CC1Br + [H] (hydrogen atom) | 4.883 |
| C-H | O=C1CCC(Cc2[c]cccc2)CC1Br + [H] (hydrogen atom) | 4.882 |
| C-C | [CH2]C1CCC(=O)C(Br)C1 + [c]1ccccc1 (phenyl radical) | 4.497 |
| C-H | O=C1C[CH]C(Cc2ccccc2)CC1Br + [H] (hydrogen atom) | 4.300 |
| C-H | O=C1CC[C](Cc2ccccc2)CC1Br + [H] (hydrogen atom) | 4.239 |
| C-H | O=C1CCC(Cc2ccccc2)[CH]C1Br + [H] (hydrogen atom) | 4.138 |
| C-H | O=C1[CH]CC(Cc2ccccc2)CC1Br + [H] (hydrogen atom) | 3.989 |
| C-H | O=C1CCC(Cc2ccccc2)C[C]1Br + [H] (hydrogen atom) | 3.877 |
| C-H | O=C1CCC([CH]c2ccccc2)CC1Br + [H] (hydrogen atom) | 3.850 |
| C-C | O=C1CC[CH]CC1Br + [CH2]c1ccccc1 (benzyl radical) | 3.391 |
| C-Br | O=C1[CH]CC(Cc2ccccc2)CC1 + [Br] (bromine atom) | 2.672 |

## O=C1CCC(Cc2ccccc2)CC1C(F)(F)F

| bond | radicals formed | enthalpy of homolysis (eV) |
| --- | --- | --- |
| C-F | O=C1CCC(Cc2ccccc2)CC1[C](F)F + [F] (fluorine atom) | 5.486 |
| C-H | O=C1CCC(Cc2cc[c]cc2)CC1C(F)(F)F + [H] (hydrogen atom) | 4.903 |
| C-H | O=C1CCC(Cc2c[c]ccc2)CC1C(F)(F)F + [H] (hydrogen atom) | 4.884 |
| C-H | O=C1CCC(Cc2[c]cccc2)CC1C(F)(F)F + [H] (hydrogen atom) | 4.873 |
| C-C | [CH2]C1CCC(=O)C(C(F)(F)F)C1 + [c]1ccccc1 (phenyl radical) | 4.498 |
| C-H | O=C1CCC(Cc2ccccc2)[CH]C1C(F)(F)F + [H] (hydrogen atom) | 4.313 |
| C-H | O=C1C[CH]C(Cc2ccccc2)CC1C(F)(F)F + [H] (hydrogen atom) | 4.304 |
| C-H | O=C1CC[C](Cc2ccccc2)CC1C(F)(F)F + [H] (hydrogen atom) | 4.228 |
| C-H | O=C1CCC(Cc2ccccc2)C[C]1C(F)(F)F + [H] (hydrogen atom) | 4.065 |
| C-H | O=C1[CH]CC(Cc2ccccc2)CC1C(F)(F)F + [H] (hydrogen atom) | 3.984 |
| C-H | O=C1CCC([CH]c2ccccc2)CC1C(F)(F)F + [H] (hydrogen atom) | 3.857 |
| C-C | O=C1[CH]CC(Cc2ccccc2)CC1 + F[C](F)F | 3.844 |
| C-C | O=C1CC[CH]CC1C(F)(F)F + [CH2]c1ccccc1 (benzyl radical) | 3.377 |